# Computed heats of reaction (isolated molecules, 298.15 K, from a machine-learned potential, ±3 kJ/mol)

reaction: type, reaction enthalpy (kJ/mol)
- CC(=O)ONc1ccc(C(O)=Nc2cccnc2)cc1 + chlorine (ClCl) → CC(=O)ONc1ccc(C(O)=Nc2cncc(Cl)c2)cc1 + hydrogen chloride (Cl): chlorination of the aromatic ring, -119
- CC(=O)Oc1nc[nH]c1N(C)C + water (O) → acetic acid (CC(=O)O) + CN(C)c1[nH]cnc1O: hydrolysis of the C(=O)-O bond, -11
- CC(=O)Oc1nnsn1 + chlorine (ClCl) → O=C(CCl)Oc1nnsn1 + hydrogen chloride (Cl): chlorination of a saturated carbon, -87